Electron affinities of radicals, computed (isolated molecules, 298.15 K, from a machine-learned potential, ±0.5 kcal/mol)

{"radical": "[CH2]C(=O)C=CN(C)Cc1ccc(F)cc1", "anion": "[CH2-]C(=O)C=CN(C)Cc1ccc(F)cc1", "electron_affinity_kcal_per_mol": 42.4}
{"radical": "[CH2]C(=O)NCN(C)C=CC#CC", "anion": "[CH2-]C(=O)NCN(C)C=CC#CC", "electron_affinity_kcal_per_mol": 43.4}
{"radical": "[CH2]C(=O)NCN(C)C=CS", "anion": "[CH2-]C(=O)NCN(C)C=CS", "electron_affinity_kcal_per_mol": 45.6}
{"radical": "[CH2]C(=O)NCN(C)C=CC(N)=O", "anion": "[CH2-]C(=O)NCN(C)C=CC(N)=O", "electron_affinity_kcal_per_mol": 46.8}
{"radical": "CC(=O)NCN(C)C=C[S]", "anion": "CC(=O)NCN(C)C=C[S-]", "electron_affinity_kcal_per_mol": 48.1}
{"radical": "[CH2]C(=O)NCN(C)C=Cc1ccncc1", "anion": "[CH2-]C(=O)NCN(C)C=Cc1ccncc1", "electron_affinity_kcal_per_mol": 49.2}
{"radical": "[CH2]C(=O)CCN(C)C=CC1CO1", "anion": "[CH2-]C(=O)CCN(C)C=CC1CO1", "electron_affinity_kcal_per_mol": 50.6}
{"radical": "[CH2]C(=O)OC=CN(C)CC(F)(F)F", "anion": "[CH2-]C(=O)OC=CN(C)CC(F)(F)F", "electron_affinity_kcal_per_mol": 50.6}
{"radical": "CC(=O)[CH]CN(C)C=CC1CO1", "anion": "CC(=O)[CH-]CN(C)C=CC1CO1", "electron_affinity_kcal_per_mol": 51.0}
{"radical": "[CH2]C(=O)CCN(C)C=C[N+](=O)[O-]", "anion": "[CH2-]C(=O)CCN(C)C=C[N+](=O)[O-]", "electron_affinity_kcal_per_mol": 60.9}
{"radical": "CC(=O)[CH]CN(C)C=C[N+](=O)[O-]", "anion": "CC(=O)[CH-]CN(C)C=C[N+](=O)[O-]", "electron_affinity_kcal_per_mol": 65.3}
{"radical": "CC(=O)NCN(C)C=CC([NH])=O", "anion": "CC(=O)NCN(C)C=CC([NH-])=O", "electron_affinity_kcal_per_mol": 69.2}
{"radical": "CC#CC=CN(C)C[N]C(C)=O", "anion": "CC#CC=CN(C)C[N-]C(C)=O", "electron_affinity_kcal_per_mol": 71.0}
{"radical": "CC(=O)[N]CN(C)C=CS", "anion": "CC(=O)[N-]CN(C)C=CS", "electron_affinity_kcal_per_mol": 72.7}
{"radical": "CC(=O)[N]CN(C)C=CC(N)=O", "anion": "CC(=O)[N-]CN(C)C=CC(N)=O", "electron_affinity_kcal_per_mol": 75.6}
{"radical": "CC(=O)[N]CN(C)C=Cc1ccncc1", "anion": "CC(=O)[N-]CN(C)C=Cc1ccncc1", "electron_affinity_kcal_per_mol": 77.1}